**Calculated heats of reaction (gas phase, 298.15 K, machine-learned potential, ±0.8 kcal/mol)**

{"reaction": "CCCOc1cccc(C(C)=O)c1 + O[N+](=O)[O-] = CCCOc1ccc([N+](=O)[O-])c(C(C)=O)c1 + O", "reaction_enthalpy_kcal_per_mol": -25.3, "delta_g_kcal_per_mol": -23.8}
{"reaction": "CCCOc1cccc(C(C)=O)c1 + O = CCCOc1cccc(C(C)(O)O)c1", "reaction_enthalpy_kcal_per_mol": -2.5, "delta_g_kcal_per_mol": 9.4}
{"reaction": "CCCOc1cccc(C(C)=O)c1 + [H][H] = CCCOc1cccc(C(C)O)c1", "reaction_enthalpy_kcal_per_mol": -11.6, "delta_g_kcal_per_mol": -3.0}
{"reaction": "CCCOc1cccc(C(C)=O)c1 + ClCl = CC(=O)c1cccc(OCC(C)Cl)c1 + Cl", "reaction_enthalpy_kcal_per_mol": -30.4, "delta_g_kcal_per_mol": -29.6}
{"reaction": "CCCOc1cccc(C(C)=O)c1 + ClCl = CC(=O)c1cccc(OCCCCl)c1 + Cl", "reaction_enthalpy_kcal_per_mol": -28.1, "delta_g_kcal_per_mol": -27.0}
{"reaction": "CCCOc1cccc(C(C)=O)c1 + C = CCC + COc1cccc(C(C)=O)c1", "reaction_enthalpy_kcal_per_mol": 5.9, "delta_g_kcal_per_mol": 4.3}
{"reaction": "CCCOc1cccc(C(C)=O)c1 + CO = CCCOc1cccc(C(C)(O)OC)c1", "reaction_enthalpy_kcal_per_mol": -6.3, "delta_g_kcal_per_mol": 7.0}
{"reaction": "CCCOc1cccc(C(C)=O)c1 + O[N+](=O)[O-] = CCCOc1cc(C(C)=O)cc([N+](=O)[O-])c1 + O", "reaction_enthalpy_kcal_per_mol": -29.9, "delta_g_kcal_per_mol": -28.4}